Bonds broken and formed (calculated, gas phase, 298.15 K, bond dissociation enthalpies in kJ/mol, machine-learned potential, ±3 kJ/mol):

COC(=O)c1cccc(C(=O)OCCO)c1 + N -> Nc1cccc(C(=O)OCCO)c1 + COC=O
Broken: C-C in COC(=O)c1cccc(C(=O)OCCO)c1 450.3, N-H in N 448.6
Formed: C-N in Nc1cccc(C(=O)OCCO)c1 438.6, C-H in COC=O 415.9
ΔH = 898.9 - 854.5 = 44.4 kJ/mol

NCc1cc2ccc(Cl)cc2o1 + F -> Fc1cc2ccc(Cl)cc2o1 + CN
Broken: C-C in NCc1cc2ccc(Cl)cc2o1 441.0, F-H in F 570.3
Formed: C-F in Fc1cc2ccc(Cl)cc2o1 549.4, C-H in CN 387.8
ΔH = 1011.3 - 937.2 = 74.1 kJ/mol